Distorted molecules: calculated positions (nm) and forces (kJ/mol/nm, ±9); atoms in the order of the SMILES, hydrogens last

C#CC[C@H](C=C)OC(=O)CO

Energy above the relaxed shape: 45.3 kJ/mol

Positions:
C1 -0.3843 -0.1054 0.0246
C2 -0.2818 -0.0436 0.0379
C3 -0.1553 0.0280 0.0517
C4 -0.0378 -0.0544 -0.0023
C5 -0.0180 -0.1818 0.0731
C6 0.0940 -0.2180 0.1351
O7 0.0818 0.0246 0.0093
C8 0.1052 0.1112 -0.0895
O9 0.0396 0.1272 -0.1775
C10 0.2336 0.1873 -0.0684
O11 0.2564 0.2763 -0.1740
H12 -0.4755 -0.1587 0.0135
H13 -0.1605 0.1217 -0.0038
H14 -0.1364 0.0510 0.1565
H15 -0.0554 -0.0748 -0.1080
H16 -0.1050 -0.2462 0.0748
H17 0.0994 -0.3122 0.1875
H18 0.1818 -0.1551 0.1349
H19 0.3153 0.1152 -0.0598
H20 0.2265 0.2406 0.0267
H21 0.1820 0.2659 -0.2345

Forces:
C1 -13 -4 -1
C2 -5 7 2
C3 -31 -46 -8
C4 162 133 -2
C5 -48 -25 -14
C6 30 -4 15
O7 38 -534 774
C8 5706 -1044 7186
O9 -6169 1501 -8287
C10 348 -40 362
O11 -67 -32 -15
H12 6 6 -2
H13 -2 7 5
H14 7 12 9
H15 -24 -35 5
H16 10 -1 3
H17 -2 4 -3
H18 -17 0 -4
H19 4 47 -1
H20 35 12 -11
H21 33 36 -17

C=C[C@H](CC(=O)O)S/C=C\[N+](=O)[O-]

Energy above the relaxed shape: 40.6 kJ/mol

Positions:
C1 0.1770 0.0738 0.1499
C2 0.0894 -0.0139 0.1139
C3 -0.0394 0.0200 0.0430
C4 -0.1600 -0.0253 0.1251
C5 -0.1787 0.0640 0.2473
O6 -0.1407 0.1735 0.2576
O7 -0.2451 -0.0087 0.3437
S8 -0.0510 -0.0687 -0.1142
C9 0.0871 -0.0020 -0.1914
C10 0.1324 -0.0232 -0.3176
N11 0.0583 -0.1115 -0.4101
O12 0.1084 -0.1209 -0.5240
O13 -0.0400 -0.1631 -0.3683
H14 0.1665 0.1791 0.1369
H15 0.2708 0.0425 0.2018
H16 0.1036 -0.1243 0.1348
H17 -0.0439 0.1236 0.0245
H18 -0.1549 -0.1302 0.1544
H19 -0.2493 -0.0205 0.0647
H20 -0.2598 0.0553 0.4194
H21 0.1493 0.0644 -0.1297
H22 0.2204 0.0237 -0.3606

Forces:
C1 2909 678 1468
C2 -1863 -2706 -573
C3 438 -1461 807
C4 132 242 99
C5 -981 -4003 -465
O6 689 2785 551
O7 82 1882 802
S8 -154 -131 -303
C9 879 208 -747
C10 -627 -186 305
N11 3257 2060 -684
O12 -800 -242 853
O13 -1960 -1304 297
H14 -245 540 -240
H15 -894 256 -465
H16 -89 1346 -283
H17 -175 1240 -182
H18 292 79 141
H19 -447 277 -189
H20 200 -1029 -1055
H21 -329 -290 -247
H22 -313 -240 112